Conformers of FC(F)(F)/C=C\CC1CC1 (calculated, isolated molecules, atoms numbered as in the SMILES, hydrogens last, ±0.4 kJ/mol)

| conformer | shape | energy above the lowest (kJ/mol) |
| --- | --- | --- |
| 1 | F1-C2-C5-C6 -62°; C5-C6-C7-C8 -119°; C6-C7-C8-C9 -82° | 0.0 |
| 2 | F1-C2-C5-C6 -179°; C5-C6-C7-C8 -122°; C6-C7-C8-C9 153° | 0.1 |
| 3 | F1-C2-C5-C6 65°; C5-C6-C7-C8 112°; C6-C7-C8-C9 153° | 0.1 |